Calculated tautomeric equilibria (gas phase, 298.15 K, ±3 kJ/mol):

tautomer A,tautomer B,ΔH (A to B) (kJ/mol),ΔG (A to B) (kJ/mol)
C=CC(NC(C)=O)OC(O)=CC#CC,C=CC(NC(C)=O)OC(=O)CC#CC,-74,-76
C=CC(N=C(C)O)OC(O)=CC#CC,C=CC(NC(C)=O)OC(=O)CC#CC,-122,-128
C=CC(NC(=C)O)OC(O)=CC#CC,C=CC(NC(C)=O)OC(=O)CC#CC,-172,-178
C=CC(N=C(C)O)OC(=O)CC#CC,C=CC(NC(C)=O)OC(=O)CC#CC,-41,-47
C=CC(N=C(C)O)OC(O)=Cc1ccco1,C=CC(NC(C)=O)OC(=O)Cc1ccco1,-124,-127
C=CC(NC(=C)O)OC(=O)Cc1ccco1,C=CC(NC(C)=O)OC(=O)Cc1ccco1,-91,-96
C=CC(NC(C)=O)OC(O)=Cc1ccco1,C=CC(NC(C)=O)OC(=O)Cc1ccco1,-78,-81
C=CC(N=C(C)O)OC(=O)Cc1ccco1,C=CC(NC(C)=O)OC(=O)Cc1ccco1,-42,-45
C=CC(NC(=C)O)OC(=C)O,C=CC(NC(C)=O)OC(C)=O,-209,-215
C=CC(N=C(C)O)OC(=C)O,C=CC(NC(C)=O)OC(C)=O,-158,-165
C=CC(NC(C)=O)OC(=C)O,C=CC(NC(C)=O)OC(C)=O,-100,-106
C=CC(N=C(C)O)OC(C)=O,C=CC(NC(C)=O)OC(C)=O,-44,-49
C=CC(O)OC(=O)C=CO,C=CC(O)OC(=O)CC=O,3,0